Computed heats of reaction (gas phase, 298.15 K, ±0.5 to 1.1 kcal/mol)

{"reaction": "Clc1ccc(C2CCC(c3ccccc3)C2)cc1 + ClCl ⇌ Clc1ccc(C2CCC(Cl)(c3ccccc3)C2)cc1 + Cl", "type": "chlorination of a saturated carbon", "delta_h_kcal_per_mol": -31.8, "gibbs_energy_of_reaction_kcal_per_mol": -30.5}
{"reaction": "Clc1ccc(C2CCC(c3ccccc3)C2)cc1 + O[N+](=O)[O-] ⇌ O=[N+]([O-])c1ccccc1C1CCC(c2ccc(Cl)cc2)C1 + O", "type": "nitration of the aromatic ring with nitric acid", "delta_h_kcal_per_mol": -27.9, "gibbs_energy_of_reaction_kcal_per_mol": -25.7}
{"reaction": "Clc1ccc(C2CCC(c3ccccc3)C2)cc1 + ClCl ⇌ Clc1ccc(C2CC(Cl)C(c3ccccc3)C2)cc1 + Cl", "type": "chlorination of a saturated carbon", "delta_h_kcal_per_mol": -31.1, "gibbs_energy_of_reaction_kcal_per_mol": -30.1}
{"reaction": "Clc1ccc(C2CCC(c3ccccc3)C2)cc1 + O[N+](=O)[O-] ⇌ O=[N+]([O-])c1cccc(C2CCC(c3ccc(Cl)cc3)C2)c1 + O", "type": "nitration of the aromatic ring with nitric acid", "delta_h_kcal_per_mol": -31.1, "gibbs_energy_of_reaction_kcal_per_mol": -29.1}
{"reaction": "FC1CNSC1 + ClCl ⇌ FC1CNSC1Cl + Cl", "type": "chlorination of a saturated carbon", "delta_h_kcal_per_mol": -26.8, "gibbs_energy_of_reaction_kcal_per_mol": -26.4}
{"reaction": "FC1CNSC1 + ClCl ⇌ FC1CSNC1Cl + Cl", "type": "chlorination of a saturated carbon", "delta_h_kcal_per_mol": -27.6, "gibbs_energy_of_reaction_kcal_per_mol": -27.0}
{"reaction": "CSc1cc(OC(C)=O)cc(C2CC2)c1 + C ⇌ CC + CSc1cc(OC=O)cc(C2CC2)c1", "type": "exchange of groups with methane", "delta_h_kcal_per_mol": 9.8, "gibbs_energy_of_reaction_kcal_per_mol": 9.5}
{"reaction": "CSc1cc(OC(C)=O)cc(C2CC2)c1 + OO ⇌ CC(=O)Oc1cc(C2CC2)cc(S(C)=O)c1 + O", "type": "oxidation of the sulfur atom with hydrogen peroxide", "delta_h_kcal_per_mol": -51.3, "gibbs_energy_of_reaction_kcal_per_mol": -49.9}
{"reaction": "CSc1cc(OC(C)=O)cc(C2CC2)c1 + ClCl ⇌ CSc1cc(OC(C)=O)c(Cl)c(C2CC2)c1 + Cl", "type": "chlorination of the aromatic ring", "delta_h_kcal_per_mol": -27.9, "gibbs_energy_of_reaction_kcal_per_mol": -27.3}
{"reaction": "CSc1cc(OC(C)=O)cc(C2CC2)c1 + ClCl ⇌ CSc1cc(OC(C)=O)cc(C2CC2)c1Cl + Cl", "type": "chlorination of the aromatic ring", "delta_h_kcal_per_mol": -26.9, "gibbs_energy_of_reaction_kcal_per_mol": -26.5}
{"reaction": "O=CC1CN(Cc2ccccc2)CCO1 + C#N ⇌ N#CC(O)C1CN(Cc2ccccc2)CCO1", "type": "addition of hydrogen cyanide to the carbonyl group", "delta_h_kcal_per_mol": -14.2, "gibbs_energy_of_reaction_kcal_per_mol": -2.8}
{"reaction": "O=CC1CN(Cc2ccccc2)CCO1 + [H][H] ⇌ OCC1CN(Cc2ccccc2)CCO1", "type": "hydrogenation of the C=O bond", "delta_h_kcal_per_mol": -20.4, "gibbs_energy_of_reaction_kcal_per_mol": -11.1}
{"reaction": "O=CC1CN(Cc2ccccc2)CCO1 + C ⇌ CN1CCOC(C=O)C1 + Cc1ccccc1", "type": "exchange of groups with methane", "delta_h_kcal_per_mol": 4.3, "gibbs_energy_of_reaction_kcal_per_mol": 1.2}
{"reaction": "O=CC1CN(Cc2ccccc2)CCO1 + ClCl ⇌ O=CC1CN(C(Cl)c2ccccc2)CCO1 + Cl", "type": "chlorination of a saturated carbon", "delta_h_kcal_per_mol": -32.6, "gibbs_energy_of_reaction_kcal_per_mol": -31.9}